# Computed electron affinities of radicals (isolated molecules, 298.15 K, machine-learned potential, ±0.5 kcal/mol)

{"radical": "O=CN[N]c1nnon1", "anion": "O=CN[N-]c1nnon1", "electron_affinity_kcal_per_mol": 64.1}
{"radical": "O=C[N]Nc1nnon1", "anion": "O=C[N-]Nc1nnon1", "electron_affinity_kcal_per_mol": 67.9}
{"radical": "O=C[N]c1nnc(Br)[nH]1", "anion": "O=C[N-]c1nnc(Br)[nH]1", "electron_affinity_kcal_per_mol": 82.9}
{"radical": "O=CNC1=NN=C(Br)[N]1", "anion": "O=CNc1nnc(Br)[n-]1", "electron_affinity_kcal_per_mol": 85.0}
{"radical": "O=C[N]c1nnno1", "anion": "O=C[N-]c1nnno1", "electron_affinity_kcal_per_mol": 100.3}